# Conformers, calculated (gas phase, atoms numbered as in the SMILES, hydrogens last, ±0.4 kJ/mol)

## C=C[C@@](O)(C#N)C[SiH3]

{"conformer": "1", "shape": "C1-C2-C3-O4 -121°; C2-C3-O4-H12 55°; C2-C3-C7-Si8 167°", "relative_energy_kj_per_mol": 0.00}
{"conformer": "2", "shape": "C1-C2-C3-O4 -120°; C2-C3-O4-H12 55°; C2-C3-C7-Si8 -56°", "relative_energy_kj_per_mol": 0.48}
{"conformer": "3", "shape": "C1-C2-C3-O4 8°; C2-C3-O4-H12 61°; C2-C3-C7-Si8 64°", "relative_energy_kj_per_mol": 4.85}
{"conformer": "4", "shape": "C1-C2-C3-O4 -124°; C2-C3-O4-H12 -173°; C2-C3-C7-Si8 -54°", "relative_energy_kj_per_mol": 5.53}
{"conformer": "5", "shape": "C1-C2-C3-O4 14°; C2-C3-O4-H12 58°; C2-C3-C7-Si8 -60°", "relative_energy_kj_per_mol": 6.10}

## CC(=O)c1ccc2cc(Cc3nnon3)ccc2c1

{"conformer": "1", "shape": "C1-C2-C4-C5 179°; C8-C9-C10-C11 -118°; C9-C10-C11-N12 73°", "relative_energy_kj_per_mol": 0.00}
{"conformer": "2", "shape": "C1-C2-C4-C5 -180°; C8-C9-C10-C11 107°; C9-C10-C11-N12 70°", "relative_energy_kj_per_mol": 0.62}
{"conformer": "3", "shape": "C1-C2-C4-C5 -1°; C8-C9-C10-C11 107°; C9-C10-C11-N12 72°", "relative_energy_kj_per_mol": 3.04}

## O=C(O)[C@@H]1CCSC1

{"conformer": "1", "shape": "O1-C2-O3-H9 1°; O1-C2-C4-C5 -10°", "relative_energy_kj_per_mol": 0.00}
{"conformer": "2", "shape": "O1-C2-O3-H9 -1°; O1-C2-C4-C5 93°", "relative_energy_kj_per_mol": 1.83}
{"conformer": "3", "shape": "O1-C2-O3-H9 0°; O1-C2-C4-C5 16°", "relative_energy_kj_per_mol": 1.90}
{"conformer": "4", "shape": "O1-C2-O3-H9 0°; O1-C2-C4-C5 152°", "relative_energy_kj_per_mol": 3.85}
{"conformer": "5", "shape": "O1-C2-O3-H9 -179°; O1-C2-C4-C5 17°", "relative_energy_kj_per_mol": 23.38}